# Torsional energies (calculated, isolated molecules, the rest relaxed at each angle, atoms numbered as in the SMILES, hydrogens last, machine-learned potential, ±0.004 eV)

## C/N=C(/C)S

N2-C3-S5-H12 angle (degrees)  energy (eV)
0                             0.034
15                            0.041
30                            0.066
45                            0.110
60                            0.164
75                            0.209
90                            0.251
105                           0.206
120                           0.161
135                           0.106
150                           0.054
165                           0.015
180                           0.000
195                           0.015
210                           0.054
225                           0.106
240                           0.161
255                           0.206
270                           0.251
285                           0.209
300                           0.164
315                           0.110
330                           0.066
345                           0.041

## N=C(N)CCl

N1-C2-C4-Cl5 angle (degrees)  energy (eV)
0                             0.027
15                            0.030
30                            0.050
45                            0.082
60                            0.107
75                            0.103
90                            0.074
105                           0.039
120                           0.012
135                           0.000
150                           0.005
165                           0.024
180                           0.042
195                           0.024
210                           0.005
225                           0.000
240                           0.012
255                           0.039
270                           0.074
285                           0.103
300                           0.107
315                           0.082
330                           0.050
345                           0.030